**Tautomeric equilibria, calculated (gas phase, 298.15 K, ±3 kJ/mol)**

tautomer A: tautomer B | ΔH (A to B) (kJ/mol) | ΔG (A to B) (kJ/mol)
CS(=O)(=O)c1ccc(C=Cc2cn[nH]c2)nn1: CS(=O)(=O)C1=NNC(=CC=C2C=NN=C2)C=C1 | 125 | 124
CS(=O)(=O)c1ccc(C=Cc2cn[nH]c2)nn1: CS(=O)(=O)c1ccc(CC=C2C=NN=C2)nn1 | 107 | 107
CS(=O)(=O)c1ccc(C=NO)cn1: CS(=O)(=O)c1ccc(CN=O)cn1 | 77 | 76
CS(=O)(=O)c1ccc(NCc2ccnnc2Cl)nc1C(F)(F)F: CS(=O)(=O)c1ccc(=NCc2ccnnc2Cl)[nH]c1C(F)(F)F | 68 | 66
CS(=O)(=O)c1cccc2c1CC(C#Cc1cc[nH]n1)CC2: CS(=O)(=O)c1cccc2c1CC(C#Cc1ccn[nH]1)CC2 | 0 | 0
CS(=O)(=O)c1ccccc1NC(=O)C1CCOC1: CS(=O)(=O)c1ccccc1N=C(O)C1CCOC1 | 49 | 48
CS(=O)(=O)c1ccccc1NC(=O)C1CCOC1: CS(=O)(=O)c1ccccc1NC(O)=C1CCOC1 | 102 | 100
CS(=O)(=O)c1ccn(Cc2cnc[nH]2)n1: CS(=O)(=O)c1ccn(Cc2c[nH]cn2)n1 | 1 | 1
CS(=O)(=O)c1cnc(CCO)cn1: CS(=O)(=O)C1=CNC(=CCO)C=N1 | 61 | 61